Reaction enthalpies from bond strengths, calculated (gas phase, 298.15 K, bond dissociation enthalpies in kJ/mol, ±2 kJ/mol)

CC(=O)NC(NCN)C(=O)O + methane (C) -> CNC(NC(C)=O)C(=O)O + methylamine (CN)
Broken: N-C in CC(=O)NC(NCN)C(=O)O 351.1, C-H in methane (C) 438.0
Formed: N-C in CNC(NC(C)=O)C(=O)O 360.5, C-H in methylamine (CN) 387.8
ΔH = 789.1 - 748.3 = 40.8 kJ/mol